**Computed conformers (gas phase, atoms numbered as in the SMILES, hydrogens last, from a machine-learned potential, ±0.1 kcal/mol)**

**C[C@H](c1ccccc1)[C@@H]1CCC[C@H]2CCC[C@@H]21**

conformer	shape	relative energy (kcal/mol)
1	C1-C2-C3-C4 102°; C1-C2-C9-C10 -44°; C2 on C9 axial; C14 on C13 equatorial; C16 on C17 equatorial	0.00
2	C1-C2-C3-C4 -32°; C1-C2-C9-C10 62°; C2 on C9 axial; C14 on C13 equatorial; C16 on C17 equatorial	2.51
3	C1-C2-C3-C4 -44°; C1-C2-C9-C10 -160°; C2 on C9 axial; C14 on C13 equatorial; C16 on C17 equatorial	4.23
4	C1-C2-C3-C4 99°; C1-C2-C9-C10 -46°	4.72
5	C1-C2-C3-C4 -40°; C1-C2-C9-C10 57°	5.63

**C[C@H](c1ccccc1)[C@H]1CCC[C@H]2CCCC[C@@H]21**

conformer	shape	relative energy (kcal/mol)
1	C1-C2-C3-C4 -41°; C1-C2-C9-C10 67°; C2 on C9 equatorial; C14 on C13 equatorial; C17 on C18 equatorial; C12 on C13 equatorial; C9 on C18 equatorial	0.00
2	C1-C2-C3-C4 173°; C1-C2-C9-C10 -78°; C2 on C9 equatorial; C14 on C13 equatorial; C17 on C18 equatorial; C12 on C13 equatorial; C9 on C18 equatorial	1.47
3	C1-C2-C3-C4 -51°; C1-C2-C9-C10 139°; C2 on C9 equatorial; C14 on C13 equatorial; C17 on C18 equatorial; C12 on C13 equatorial; C9 on C18 equatorial	2.84